Calculated positions (Å), relaxed molecules. Atoms in the order of the SMILES, hydrogens last

**O=C(O)[C@H]1CC[C@H]([SiH3])C1**

atom  x (Å)   y (Å)   z (Å)
O1    0.853   2.696   -0.151
C2    -0.047  2.273   0.530
O3    -0.376  2.837   1.713
C4    -0.887  1.058   0.242
C5    -0.906  0.704   -1.258
C6    -0.293  -0.702  -1.371
C7    0.624   -0.811  -0.146
Si8   1.182   -2.551  0.247
C9    -0.233  -0.163  0.945
H10   0.241   3.568   1.842
H11   -1.880  1.242   0.649
H12   -1.914  0.748   -1.665
H13   -0.291  1.421   -1.799
H14   -1.079  -1.460  -1.307
H15   0.233   -0.852  -2.312
H16   1.504   -0.182  -0.316
H17   -0.013  -3.398  0.454
H18   1.976   -3.111  -0.866
H19   2.002   -2.582  1.476
H20   -1.024  -0.850  1.256
H21   0.327   0.116   1.837

Bonds of each atom but hydrogen, with their lengths:
O1: C2 1.205
C2: O1 1.205, O3 1.351, C4 1.505
O3: C2 1.351, H10 0.965
C4: C2 1.505, C5 1.541, C9 1.553, H11 1.089
C5: C4 1.541, C6 1.538, H12 1.088, H13 1.089
C6: C5 1.538, C7 1.534, H14 1.094, H15 1.088
C7: C6 1.534, Si8 1.869, C9 1.531, H16 1.095
Si8: C7 1.869, H17 1.479, H18 1.477, H19 1.478
C9: C4 1.553, C7 1.531, H20 1.093, H21 1.090

Double bond: O1=C2

C7 [C@H]: H16, Si8, C9 anticlockwise seen from C6

**CC(=O)CC(=O)CP(=O)(O)O**

atom  x (Å)   y (Å)   z (Å)
C1    -0.364  -0.466  -2.691
C2    0.486   -0.335  -1.468
O3    1.258   0.590   -1.311
C4    0.323   -1.423  -0.421
C5    0.997   -1.050  0.882
O6    2.131   -1.393  1.118
C7    0.197   -0.242  1.886
P8    -0.554  1.246   1.209
O9    -1.520  0.964   0.145
O10   -1.154  1.949   2.491
O11   0.635   2.208   0.844
H12   0.006   0.183   -3.477
H13   -1.372  -0.158  -2.406
H14   -0.410  -1.499  -3.032
H15   -0.744  -1.608  -0.289
H16   0.796   -2.326  -0.809
H17   -0.634  -0.860  2.238
H18   0.840   0.008   2.728
H19   -2.019  2.326   2.306
H20   1.103   1.887   0.055

Bonds of each atom but hydrogen, with their lengths:
C1: C2 1.495, H12 1.084, H13 1.092, H14 1.089
C2: C1 1.495, O3 1.215, C4 1.519
O3: C2 1.215
C4: C2 1.519, C5 1.514, H15 1.091, H16 1.091
C5: C4 1.514, O6 1.208, C7 1.517
O6: C5 1.208
C7: C5 1.517, P8 1.799, H17 1.094, H18 1.089
P8: C7 1.799, O9 1.465, O10 1.580, O11 1.572
O9: P8 1.465
O10: P8 1.580, H19 0.962
O11: P8 1.572, H20 0.972

Double bonds: C2=O3, C5=O6, P8=O9

**O=[N+]([O-])c1ccc(/C=N\CC2CC2)cc1**

atom  x (Å)   y (Å)   z (Å)
O1    2.770   4.679   0.650
N2    1.673   4.182   0.859
O3    0.768   4.722   1.476
C4    1.427   2.834   0.330
C5    0.209   2.227   0.589
C6    -0.018  0.951   0.091
C7    0.963   0.300   -0.662
C8    0.765   -1.050  -1.256
N9    0.271   -2.104  -0.743
C10   -0.176  -2.122  0.638
C11   -1.681  -2.246  0.734
C12   -2.440  -3.118  -0.220
C13   -2.593  -1.622  -0.286
C14   2.167   0.956   -0.928
C15   2.417   2.223   -0.424
H16   -0.538  2.752   1.163
H17   -0.968  0.470   0.271
H18   1.125   -1.142  -2.280
H19   0.269   -3.010  1.091
H20   0.163   -1.255  1.211
H21   -2.040  -2.238  1.755
H22   -1.874  -3.582  -1.012
H23   -3.263  -3.697  0.170
H24   -2.140  -1.129  -1.134
H25   -3.518  -1.184  0.059
H26   2.917   0.465   -1.534
H27   3.346   2.739   -0.608

Bonds of each atom but hydrogen, with their lengths:
O1: N2 1.222
N2: O1 1.222, O3 1.221, C4 1.469
O3: N2 1.221
C4: N2 1.469, C5 1.385, C15 1.386
C5: C4 1.385, C6 1.388, H16 1.078
C6: C5 1.388, C7 1.398, H17 1.080
C7: C6 1.398, C8 1.488, C14 1.397
C8: C7 1.488, N9 1.272, H18 1.089
N9: C8 1.272, C10 1.452
C10: N9 1.452, C11 1.513, H19 1.092, H20 1.093
C11: C10 1.513, C12 1.499, C13 1.504, H21 1.082
C12: C11 1.499, C13 1.505, H22 1.078, H23 1.079
C13: C11 1.504, C12 1.505, H24 1.080, H25 1.080
C14: C7 1.397, C15 1.386, H26 1.082
C15: C4 1.386, C14 1.386, H27 1.078

Double bonds: O1=N2, C8=N9
Aromatic bonds: C4:C5, C4:C15, C5:C6, C6:C7, C7:C14, C14:C15

C8=N9 Z: C7 and C10 on the same side

**C#CC/C(=N/C)Oc1ccccc1**

atom  x (Å)   y (Å)   z (Å)
C1    -3.358  0.419   0.300
C2    -2.432  -0.239  0.699
C3    -1.306  -1.042  1.175
C4    -0.489  -1.599  0.036
N5    -0.376  -2.843  -0.130
C6    0.413   -3.318  -1.257
O7    0.036   -0.696  -0.860
C8    0.517   0.507   -0.378
C9    0.048   1.677   -0.955
C10   0.568   2.895   -0.531
C11   1.539   2.938   0.464
C12   2.000   1.756   1.033
C13   1.497   0.531   0.608
H14   -4.178  0.996   -0.048
H15   -0.681  -0.428  1.824
H16   -1.659  -1.893  1.750
H17   0.763   -4.322  -1.034
H18   1.263   -2.672  -1.480
H19   -0.217  -3.368  -2.145
H20   -0.715  1.619   -1.716
H21   0.208   3.811   -0.976
H22   1.936   3.887   0.793
H23   2.760   1.782   1.800
H24   1.859   -0.398  1.025

Bonds of each atom but hydrogen, with their lengths:
C1: C2 1.204, H14 1.061
C2: C1 1.204, C3 1.463
C3: C2 1.463, C4 1.508, H15 1.090, H16 1.086
C4: C3 1.508, N5 1.260, O7 1.376
N5: C4 1.260, C6 1.455
C6: N5 1.455, H17 1.086, H18 1.091, H19 1.090
O7: C4 1.376, C8 1.382
C8: O7 1.382, C9 1.386, C13 1.390
C9: C8 1.386, C10 1.391, H20 1.079
C10: C9 1.391, C11 1.391, H21 1.080
C11: C10 1.391, C12 1.390, H22 1.080
C12: C11 1.390, C13 1.391, H23 1.080
C13: C8 1.390, C12 1.391, H24 1.081

Double bond: C4=N5
Triple bond: C1#C2
Aromatic bonds: C8:C9, C8:C13, C9:C10, C10:C11, C11:C12, C12:C13

C4=N5 Z: O7 and C6 on the same side

**C#CCCO[SiH2]NC(C)=O**

atom  x (Å)   y (Å)   z (Å)
C1    1.843   -0.546  -3.565
C2    1.443   0.462   -3.041
C3    0.950   1.657   -2.361
C4    0.512   1.360   -0.935
O5    -0.594  0.472   -0.956
Si6   -0.570  -1.032  -0.344
N7    -1.219  -1.108  1.276
C8    -0.556  -0.459  2.283
C9    -1.153  -0.547  3.663
O10   0.469   0.156   2.039
H11   2.201   -1.427  -4.038
H12   1.732   2.418   -2.341
H13   0.104   2.068   -2.914
H14   1.337   0.936   -0.361
H15   0.198   2.280   -0.446
H16   0.798   -1.565  -0.336
H17   -1.504  -1.853  -1.126
H18   -2.082  -1.567  1.508
H19   -0.505  -0.035  4.365
H20   -2.138  -0.081  3.671
H21   -1.271  -1.588  3.960

Bonds of each atom but hydrogen, with their lengths:
C1: C2 1.204, H11 1.062
C2: C1 1.204, C3 1.461
C3: C2 1.461, C4 1.521, H12 1.091, H13 1.091
C4: C3 1.521, O5 1.419, H14 1.091, H15 1.088
O5: C4 1.419, Si6 1.624
Si6: O5 1.624, N7 1.747, H16 1.468, H17 1.469
N7: Si6 1.747, C8 1.369, H18 1.005
C8: N7 1.369, C9 1.506, O10 1.220
C9: C8 1.506, H19 1.084, H20 1.090, H21 1.089
O10: C8 1.220

Double bond: C8=O10
Triple bond: C1#C2

**O=[N+]([O-])C[SiH2]c1ccco1**

atom  x (Å)   y (Å)   z (Å)
O1    2.283   1.126   1.690
N2    1.089   0.976   1.913
O3    0.255   1.865   1.911
C4    0.624   -0.410  2.158
Si5   0.631   -1.391  0.535
C6    -0.278  -0.442  -0.754
C7    0.141   0.212   -1.875
C8    -1.008  0.832   -2.453
C9    -2.046  0.513   -1.641
O10   -1.634  -0.257  -0.606
H11   1.314   -0.855  2.871
H12   -0.374  -0.342  2.578
H13   2.014   -1.577  0.074
H14   -0.016  -2.677  0.846
H15   1.155   0.250   -2.237
H16   -1.054  1.432   -3.344
H17   -3.094  0.746   -1.664

Bonds of each atom but hydrogen, with their lengths:
O1: N2 1.224
N2: O1 1.224, O3 1.219, C4 1.482
O3: N2 1.219
C4: N2 1.482, Si5 1.896, H11 1.087, H12 1.085
Si5: C4 1.896, C6 1.841, H13 1.470, H14 1.473
C6: Si5 1.841, C7 1.364, O10 1.377
C7: C6 1.364, C8 1.428, H15 1.077
C8: C7 1.428, C9 1.356, H16 1.075
C9: C8 1.356, O10 1.354, H17 1.074
O10: C6 1.377, C9 1.354

Double bond: O1=N2
Aromatic bonds: C6:C7, C6:O10, C7:C8, C8:C9, C9:O10